**Bond strengths (computed, gas phase, 298.15 K, ±0.6 kcal/mol)**

FCC=Cc1cccc(-c2ccco2)c1:

bond,radicals formed,bond dissociation enthalpy (kcal/mol)
C-H,F[CH]C=Cc1cccc(-c2ccco2)c1 + [H] (hydrogen atom),79.8
C-F,[F] (fluorine atom) + [CH2]C=Cc1cccc(-c2ccco2)c1,92.7
C-C,[CH2]F + [CH]=Cc1cccc(-c2ccco2)c1,102.3
C-H,FCC=[C]c1cccc(-c2ccco2)c1 + [H] (hydrogen atom),104.5
C-H,FC[C]=Cc1cccc(-c2ccco2)c1 + [H] (hydrogen atom),110.1
C-H,FCC=Cc1[c]c(-c2ccco2)ccc1 + [H] (hydrogen atom),112.3
C-H,FCC=Cc1[c]ccc(-c2ccco2)c1 + [H] (hydrogen atom),112.7
C-H,FCC=Cc1c[c]cc(-c2ccco2)c1 + [H] (hydrogen atom),112.9
C-H,FCC=Cc1cc[c]c(-c2ccco2)c1 + [H] (hydrogen atom),113.2
C-C,[CH]=CCF + [c]1cccc(-c2ccco2)c1,117.2
C-H,FCC=Cc1cccc(-c2[c]cco2)c1 + [H] (hydrogen atom),119.6
C-H,FCC=Cc1cccc(-c2cc[c]o2)c1 + [H] (hydrogen atom),120.0
C-H,FCC=Cc1cccc(-c2c[c]co2)c1 + [H] (hydrogen atom),120.0
C-C,FCC=Cc1c[c]ccc1 + [c]1ccco1,127.8

FCC=Cc1cccc(Cc2ccccc2)c1:

bond,radicals formed,bond dissociation enthalpy (kcal/mol)
C-H,F[CH]C=Cc1cccc(Cc2ccccc2)c1 + [H] (hydrogen atom),79.8
C-H,FCC=Cc1cccc([CH]c2ccccc2)c1 + [H] (hydrogen atom),83.2
C-C,FCC=Cc1c[c]ccc1 + [CH2]c1ccccc1 (benzyl radical),90.8
C-C,[CH2]c1cccc(C=CCF)c1 + [c]1ccccc1 (phenyl radical),92.5
C-F,[F] (fluorine atom) + [CH2]C=Cc1cccc(Cc2ccccc2)c1,92.6
C-C,[CH2]F + [CH]=Cc1cccc(Cc2ccccc2)c1,102.4
C-H,FCC=[C]c1cccc(Cc2ccccc2)c1 + [H] (hydrogen atom),104.1
C-H,FC[C]=Cc1cccc(Cc2ccccc2)c1 + [H] (hydrogen atom),109.9
C-H,FCC=Cc1[c]c(Cc2ccccc2)ccc1 + [H] (hydrogen atom),111.4
C-H,FCC=Cc1[c]ccc(Cc2ccccc2)c1 + [H] (hydrogen atom),112.5
C-H,FCC=Cc1cccc(Cc2c[c]ccc2)c1 + [H] (hydrogen atom),112.5
C-H,FCC=Cc1cccc(Cc2[c]cccc2)c1 + [H] (hydrogen atom),112.6
C-H,FCC=Cc1c[c]cc(Cc2ccccc2)c1 + [H] (hydrogen atom),112.6
C-H,FCC=Cc1cc[c]c(Cc2ccccc2)c1 + [H] (hydrogen atom),112.8
C-H,FCC=Cc1cccc(Cc2cc[c]cc2)c1 + [H] (hydrogen atom),112.9
C-C,[CH]=CCF + [c]1cccc(Cc2ccccc2)c1,117.0

FCC=Cc1cccc(F)c1:

bond,radicals formed,bond dissociation enthalpy (kcal/mol)
C-H,F[CH]C=Cc1cccc(F)c1 + [H] (hydrogen atom),79.7
C-F,[F] (fluorine atom) + [CH2]C=Cc1cccc(F)c1,92.6
C-C,[CH2]F + [CH]=Cc1cccc(F)c1,102.3
C-H,FCC=[C]c1cccc(F)c1 + [H] (hydrogen atom),104.6
C-H,FC[C]=Cc1cccc(F)c1 + [H] (hydrogen atom),110.0
C-H,FCC=Cc1c[c]cc(F)c1 + [H] (hydrogen atom),113.1
C-H,FCC=Cc1[c]ccc(F)c1 + [H] (hydrogen atom),113.4
C-H,FCC=Cc1[c]c(F)ccc1 + [H] (hydrogen atom),114.6
C-H,FCC=Cc1cc[c]c(F)c1 + [H] (hydrogen atom),115.5
C-C,[CH]=CCF + Fc1c[c]ccc1,117.2
C-F,FCC=Cc1c[c]ccc1 + [F] (fluorine atom),126.6

Fc1ccc(C=Cc2ccccc2)cc1:

bond,radicals formed,bond dissociation enthalpy (kcal/mol)
C-H,Fc1ccc(C=[C]c2ccccc2)cc1 + [H] (hydrogen atom),103.7
C-H,Fc1ccc([C]=Cc2ccccc2)cc1 + [H] (hydrogen atom),104.0
C-H,Fc1ccc(C=Cc2[c]cccc2)cc1 + [H] (hydrogen atom),111.9
C-H,Fc1c[c]c(C=Cc2ccccc2)cc1 + [H] (hydrogen atom),112.2
C-H,Fc1ccc(C=Cc2c[c]ccc2)cc1 + [H] (hydrogen atom),112.5
C-H,Fc1ccc(C=Cc2cc[c]cc2)cc1 + [H] (hydrogen atom),113.0
C-H,Fc1[c]cc(C=Cc2ccccc2)cc1 + [H] (hydrogen atom),115.0
C-C,[CH]=Cc1ccc(F)cc1 + [c]1ccccc1 (phenyl radical),116.9
C-C,Fc1cc[c]cc1 + [CH]=Cc1ccccc1,117.7
C-F,[F] (fluorine atom) + [c]1ccc(C=Cc2ccccc2)cc1,126.6

Fc1cccc(C=CCCl)c1:

bond,radicals formed,bond dissociation enthalpy (kcal/mol)
C-Cl,[CH2]C=Cc1cccc(F)c1 + [Cl] (chlorine atom),64.9
C-H,Fc1cccc(C=C[CH]Cl)c1 + [H] (hydrogen atom),79.8
C-C,[CH]=Cc1cccc(F)c1 + [CH2]Cl,99.4
C-H,Fc1cccc([C]=CCCl)c1 + [H] (hydrogen atom),104.6
C-H,Fc1cccc(C=[C]CCl)c1 + [H] (hydrogen atom),108.4
C-H,Fc1c[c]cc(C=CCCl)c1 + [H] (hydrogen atom),113.2
C-H,Fc1cc[c]c(C=CCCl)c1 + [H] (hydrogen atom),113.3
C-H,Fc1[c]c(C=CCCl)ccc1 + [H] (hydrogen atom),114.8
C-H,Fc1[c]ccc(C=CCCl)c1 + [H] (hydrogen atom),115.6
C-C,Fc1c[c]ccc1 + [CH]=CCCl,117.3
C-F,[F] (fluorine atom) + ClCC=Cc1c[c]ccc1,126.6

Fc1cccc(C=Cc2ccco2)c1:

bond,radicals formed,bond dissociation enthalpy (kcal/mol)
C-H,Fc1cccc(C=[C]c2ccco2)c1 + [H] (hydrogen atom),105.0
C-H,Fc1cccc([C]=Cc2ccco2)c1 + [H] (hydrogen atom),106.6
C-H,Fc1cc[c]c(C=Cc2ccco2)c1 + [H] (hydrogen atom),112.9
C-H,Fc1c[c]cc(C=Cc2ccco2)c1 + [H] (hydrogen atom),112.9
C-H,Fc1[c]c(C=Cc2ccco2)ccc1 + [H] (hydrogen atom),114.4
C-H,Fc1[c]ccc(C=Cc2ccco2)c1 + [H] (hydrogen atom),115.4
C-C,Fc1c[c]ccc1 + [CH]=Cc1ccco1,119.3
C-H,Fc1cccc(C=Cc2cc[c]o2)c1 + [H] (hydrogen atom),119.6
C-H,Fc1cccc(C=Cc2c[c]co2)c1 + [H] (hydrogen atom),119.8
C-H,Fc1cccc(C=Cc2[c]cco2)c1 + [H] (hydrogen atom),119.8
C-F,[F] (fluorine atom) + [c]1cccc(C=Cc2ccco2)c1,126.3
C-C,[CH]=Cc1cccc(F)c1 + [c]1ccco1,127.6